Computed deprotonation enthalpy by substituent (isolated molecules, 298.15 K, from a machine-learned potential, ±2 kJ/mol)

substituent: molecule | product | deprotonation enthalpy (kJ/mol)
- methylsulfinyl: CS(=O)C1C=CNC=C1 | CS(=O)[C-]1C=CNC=C1 | 1550.8
- methylsulfonyl: CS(=O)(=O)C1C=CNC=C1 | CS(=O)(=O)[C-]1C=CNC=C1 | 1510.8
- nitro: O=[N+]([O-])C1C=CNC=C1 | O=[N+]([O-])[C-]1C=CNC=C1 | 1450.8
- carboxy: O=C(O)C1C=CNC=C1 | O=C(O)[C-]1C=CNC=C1 | 1486.2
- cyano: N#CC1C=CNC=C1 | N#C[C-]1C=CNC=C1 | 1492.6
- carbamoyl: NC(=O)C1C=CNC=C1 | NC(=O)[C-]1C=CNC=C1 | 1518.1
- methoxycarbonyl: COC(=O)C1C=CNC=C1 | COC(=O)[C-]1C=CNC=C1 | 1497.2
- formyl: O=CC1C=CNC=C1 | O=C[C-]1C=CNC=C1 | 1471.0